# Electron affinities of radicals, calculated (isolated molecules, 298.15 K, ±0.03 eV)

radical	anion	electron affinity (eV)
[O]CCC=CC(=O)CCc1ccccc1	O=C(C=CCC[O-])CCc1ccccc1	2.416
O=C([CH]Cc1ccccc1)C=CCCO	O=C(C=CCCO)[CH-]Cc1ccccc1	2.640
[O]CCC=CC(=O)CO	O=C(C=CCC[O-])CO	2.516
O=C([CH]O)C=CCCO	O=C(C=CCCO)[CH-]O	2.140
[O]CC(=O)C=CCCO	O=C(C=CCCO)C[O-]	2.487
O=C([CH]C1CC1)C=CCCc1ccccc1	O=C(C=CCCc1ccccc1)[CH-]C1CC1	1.959
O=C([CH]CO)C=CCCc1ccccc1	O=C(C=CCCc1ccccc1)[CH-]CO	2.375
[O]CCC(=O)C=CCCc1ccccc1	O=C(C=CCCc1ccccc1)CC[O-]	2.409
O=C([CH]Cl)C=CCCc1ccccc1	O=C(C=CCCc1ccccc1)[CH-]Cl	2.364
O=C([CH]S)C=CCCc1ccccc1	O=C(C=CCCc1ccccc1)[CH-]S	2.079
O=C(C=CCCc1ccccc1)C[S]	O=C(C=CCCc1ccccc1)C[S-]	2.547
O=C([CH]C1CC1)C=CCCl	O=C(C=CCCl)[CH-]C1CC1	2.064
O=C([CH]C(F)(F)F)C=CCF	O=C(C=CCF)[CH-]C(F)(F)F	3.056